# Computed reaction enthalpies from bond strengths (isolated molecules, 298.15 K, bond dissociation enthalpies in kcal/mol, ±0.6 kcal/mol)

C#Cc1cccc(NC(=O)CC#N)c1 + hydrogen fluoride, F → N#CCC(=O)Nc1cccc(F)c1 + acetylene, C#C; broken C-C in C#Cc1cccc(NC(=O)CC#N)c1 139.5, F-H in hydrogen fluoride, F 136.3; formed C-F in N#CCC(=O)Nc1cccc(F)c1 126.5, C-H in acetylene, C#C 133.2; ΔH 275.8 - 259.7 = 16.1 kcal/mol

CC(=O)NC1CCN(Cl)C(=O)C1 + chloromethane, CCl → N-methylacetamide, CNC(C)=O + O=C1CC(Cl)CCN1Cl; broken N-C in CC(=O)NC1CCN(Cl)C(=O)C1 96.3, C-Cl in chloromethane, CCl 83.6; formed N-C in N-methylacetamide, CNC(C)=O 94.3, C-Cl in O=C1CC(Cl)CCN1Cl 84.5; ΔH 179.9 - 178.8 = 1.1 kcal/mol